## Conformers, computed (gas phase, atoms numbered as in the SMILES, hydrogens last, machine-learned potential, ±0.1 kcal/mol)

### O=C(CCO)OCF

conformer: shape | ΔE (kcal/mol)
- 1: O1-C2-C3-C4 -9°; C2-C3-C4-O5 64°; C3-C4-O5-H13 -65°; O1-C2-O6-C7 -4°; C2-O6-C7-F8 -84°; hydrogen bond O5-H···O1 2.19 Å | 0.00
- 2: O1-C2-C3-C4 -8°; C2-C3-C4-O5 64°; C3-C4-O5-H13 -66°; O1-C2-O6-C7 -1°; C2-O6-C7-F8 178°; hydrogen bond O5-H···O1 2.17 Å | 1.52
- 3: O1-C2-C3-C4 -31°; C2-C3-C4-O5 -70°; C3-C4-O5-H13 162°; O1-C2-O6-C7 -3°; C2-O6-C7-F8 -83° | 2.06
- 4: O1-C2-C3-C4 118°; C2-C3-C4-O5 76°; C3-C4-O5-H13 -56°; O1-C2-O6-C7 -4°; C2-O6-C7-F8 -85° | 2.19
- 5: O1-C2-C3-C4 2°; C2-C3-C4-O5 180°; C3-C4-O5-H13 -178°; O1-C2-O6-C7 -4°; C2-O6-C7-F8 -83° | 2.31

### NC[C@H]1CCC(=O)[C@H](O)C1

- 1: H11-N1-C2-C3 -175°; N1-C2-C3-C4 59°; C6-C8-O9-H21 3°; hydrogen bond O9-H···O7 2.02 Å | 0.00
- 2: H11-N1-C2-C3 -67°; N1-C2-C3-C4 178°; C6-C8-O9-H21 3°; hydrogen bond O9-H···O7 2.03 Å | 0.61
- 3: H11-N1-C2-C3 56°; N1-C2-C3-C4 63°; C6-C8-O9-H21 4°; hydrogen bond O9-H···O7 2.03 Å | 0.89
- 4: H11-N1-C2-C3 69°; N1-C2-C3-C4 63°; C6-C8-O9-H21 69° | 3.10

### CN(C)C(=O)Cc1ccc(F)cc1

- 1: C1-N2-C4-O5 168°; N2-C4-C6-C7 77°; C4-C6-C7-C8 -134° | 0.00
- 2: C1-N2-C4-O5 -2°; N2-C4-C6-C7 -80°; C4-C6-C7-C8 135° | 0.04
- 3: C1-N2-C4-O5 -178°; N2-C4-C6-C7 79°; C4-C6-C7-C8 -138° | 0.11
- 4: C1-N2-C4-O5 -1°; N2-C4-C6-C7 -83°; C4-C6-C7-C8 -46° | 0.51

### C=C[C@H](OC/C=C/P(C)C)C1CCC1

- 1: C1-C2-C3-O4 -125°; C2-C3-O4-C5 68°; C3-O4-C5-C6 66°; O4-C5-C6-C7 -124°; C6-C7-P8-C9 -130° | 0.00
- 2: C1-C2-C3-O4 -126°; C2-C3-O4-C5 70°; C3-O4-C5-C6 -179°; O4-C5-C6-C7 1°; C6-C7-P8-C9 -131° | 0.20
- 3: C1-C2-C3-O4 14°; C2-C3-O4-C5 77°; C3-O4-C5-C6 81°; O4-C5-C6-C7 6°; C6-C7-P8-C9 -130° | 0.68
- 4: C1-C2-C3-O4 12°; C2-C3-O4-C5 81°; C3-O4-C5-C6 75°; O4-C5-C6-C7 -121°; C6-C7-P8-C9 133° | 0.82
- 5: C1-C2-C3-O4 -130°; C2-C3-O4-C5 70°; C3-O4-C5-C6 -177°; O4-C5-C6-C7 3°; C6-C7-P8-C9 132° | 1.37

### CC(C)(C)CC(=O)C(=O)CS(C)(=O)=O

- 1: C1-C2-C5-C6 -178°; C2-C5-C6-O7 90°; C5-C6-C8-O9 -11°; C6-C8-C10-S11 -96°; C8-C10-S11-C12 -68° | 0.00
- 2: C1-C2-C5-C6 66°; C2-C5-C6-O7 92°; C5-C6-C8-O9 -10°; C6-C8-C10-S11 -69°; C8-C10-S11-C12 108° | 0.47
- 3: C1-C2-C5-C6 179°; C2-C5-C6-O7 0°; C5-C6-C8-O9 -33°; C6-C8-C10-S11 -88°; C8-C10-S11-C12 -74° | 0.64
- 4: C1-C2-C5-C6 -174°; C2-C5-C6-O7 -72°; C5-C6-C8-O9 -18°; C6-C8-C10-S11 -92°; C8-C10-S11-C12 -74° | 1.10

### C#C[C@H](N1CC[C@H](OCOC)C1)N(C1CCCC1)[Si](C)(C)C

- 1: C2-C3-N4-C5 61°; C6-C7-O8-C9 82°; C7-O8-C9-O10 68°; O8-C9-O10-C11 65°; C2-C3-N13-C14 32° | 0.00
- 2: C2-C3-N4-C5 -60°; C6-C7-O8-C9 164°; C7-O8-C9-O10 -69°; O8-C9-O10-C11 -65°; C2-C3-N13-C14 -169° | 0.76
- 3: C2-C3-N4-C5 171°; C6-C7-O8-C9 162°; C7-O8-C9-O10 71°; O8-C9-O10-C11 70°; C2-C3-N13-C14 -102° | 1.51
- 4: C2-C3-N4-C5 54°; C6-C7-O8-C9 157°; C7-O8-C9-O10 72°; O8-C9-O10-C11 178°; C2-C3-N13-C14 -100° | 1.75
- 5: C2-C3-N4-C5 -61°; C6-C7-O8-C9 164°; C7-O8-C9-O10 -69°; O8-C9-O10-C11 -64°; C2-C3-N13-C14 -163° | 2.26